Electron affinities of radicals (calculated, gas phase, 298.15 K, ±0.02 eV):

radical: anion; electron affinity (eV)
[NH]C(O)CCN: [NH-]C(O)CCN; 1.465
[CH2]C(=O)c1cccc(C(=O)OCN)c1: [CH2-]C(=O)c1cccc(C(=O)OCN)c1; 2.275
CCc1cccc2c1[N]C(OC)=C2: CCc1cccc2cc(OC)[n-]c12; 2.277
NCCC(N)[O]: NCCC(N)[O-]; 2.382
COC(=O)[CH]SSCC(F)(F)F: COC(=O)[CH-]SSCC(F)(F)F; 2.658
O=C([CH]c1ccncc1)OCO: O=C([CH-]c1ccncc1)OCO; 2.709
O=C1[CH]C(F)CN1C(F)(F)F: O=C1[CH-]C(F)CN1C(F)(F)F; 2.808
[O]C(=O)OCC1CC1: O=C([O-])OCC1CC1; 3.645